Bond dissociation enthalpies, computed (isolated molecules, 298.15 K, from a machine-learned potential, ±0.5 kcal/mol)

N=C(CCC(=O)O)OCC1CC1:

bond,radicals formed,bond dissociation enthalpy (kcal/mol)
C-O,N=C([O])CCC(=O)O + [CH2]C1CC1,77.2
C-C,[CH2]C(=N)OCC1CC1 + [CH2]C(=O)O,80.4
C-C,[CH2]CC(=N)OCC1CC1 + O=[C]O,92.8
C-H,N=C([CH]CC(=O)O)OCC1CC1 + [H] (hydrogen atom),93.8
C-C,N=[C]OCC1CC1 + [CH2]CC(=O)O,93.9
C-H,N=C(C[CH]C(=O)O)OCC1CC1 + [H] (hydrogen atom),94.5
C-H,N=C(CCC(=O)O)O[CH]C1CC1 + [H] (hydrogen atom),96.3
C-O,N=[C]CCC(=O)O + [O]CC1CC1,97.3
N-H,[N]=C(CCC(=O)O)OCC1CC1 + [H] (hydrogen atom),98.1
C-C,[CH2]OC(=N)CCC(=O)O + [CH]1CC1,98.4
C-H,N=C(CCC(=O)O)OC[C]1CC1 + [H] (hydrogen atom),107.5
C-H,N=C(CCC(=O)O)OCC1[CH]C1 + [H] (hydrogen atom),109.2
C-O,N=C(CC[C]=O)OCC1CC1 + [OH] (hydroxyl radical),109.6
O-H,N=C(CCC([O])=O)OCC1CC1 + [H] (hydrogen atom),110.2

C#CN1CCN(C(F)(F)F)CC1:

bond,radicals formed,bond dissociation enthalpy (kcal/mol)
C-H,C#CN1[CH]CN(C(F)(F)F)CC1 + [H] (hydrogen atom),94.9
C-N,C#CN1CC[N]CC1 + F[C](F)F,96.5
C-H,C#CN1C[CH]N(C(F)(F)F)CC1 + [H] (hydrogen atom),96.6
C-H,[C]#CN1CCN(C(F)(F)F)CC1 + [H] (hydrogen atom),114.8
C-N,[C]#C + FC(F)(F)N1CC[N]CC1,115.2
C-F,C#CN1CCN([C](F)F)CC1 + [F] (fluorine atom),125.2

NCCC(=NO)c1ccco1:

bond,radicals formed,bond dissociation enthalpy (kcal/mol)
N-O,[N]=C(CCN)c1ccco1 + [OH] (hydroxyl radical),63.5
C-C,[CH2]N + [CH2]C(=NO)c1ccco1,71.1
O-H,NCCC(=N[O])c1ccco1 + [H] (hydrogen atom),83.7
C-N,[NH2] (amino radical) + [CH2]CC(=NO)c1ccco1,86.8
C-H,NC[CH]C(=NO)c1ccco1 + [H] (hydrogen atom),89.6
C-H,N[CH]CC(=NO)c1ccco1 + [H] (hydrogen atom),92.3
C-C,[CH2]CN + ON=[C]c1ccco1,97.7
N-H,[NH]CCC(=NO)c1ccco1 + [H] (hydrogen atom),100.4
C-C,NCC[C]=NO + [c]1ccco1,118.9
C-H,NCCC(=NO)c1cc[c]o1 + [H] (hydrogen atom),119.7
C-H,NCCC(=NO)c1[c]cco1 + [H] (hydrogen atom),119.9
C-H,NCCC(=NO)c1c[c]co1 + [H] (hydrogen atom),120.1